Reaction energies (computed, isolated molecules, 298.15 K, from a machine-learned potential, ±3 kJ/mol):

| reaction | type | ΔH (kJ/mol) |
| --- | --- | --- |
| C#Cc1cc(SC)ccc1C=C + O[N+](=O)[O-] (nitric acid) ⇌ C#Cc1c(C=C)ccc(SC)c1[N+](=O)[O-] + O (water) | nitration of the aromatic ring with nitric acid | -95.6 |
| C#Cc1cc(SC)ccc1C=C + BrBr (bromine) ⇌ C#Cc1cc(SC)ccc1C(Br)CBr | addition of bromine to the C=C bond | -111.2 |
| C#Cc1cc(SC)ccc1C=C + ClCl (chlorine) ⇌ C#Cc1cc(SCCl)ccc1C=C + Cl (hydrogen chloride) | chlorination of a saturated carbon | -109.2 |
| C#Cc1cc(SC)ccc1C=C + O (water) ⇌ C#Cc1cc(SC)ccc1CCO | addition of water to the C=C bond | -33.6 |
| C#Cc1ccc(Br)c(OC)c1 + [H][H] (hydrogen) ⇌ C=Cc1ccc(Br)c(OC)c1 | hydrogenation of the C#C bond to C=C | -172.0 |
| C#Cc1ccc(Br)c(OC)c1 + O[N+](=O)[O-] (nitric acid) ⇌ C#Cc1cc(OC)c(Br)cc1[N+](=O)[O-] + O (water) | nitration of the aromatic ring with nitric acid | -104.9 |
| C#Cc1ccc(Br)c(OC)c1 + Cl (hydrogen chloride) ⇌ C#Cc1ccc(Cl)c(OC)c1 + Br (hydrogen bromide) | exchange of bromine for chlorine | 5.7 |
| C#Cc1ccc(Br)c(OC)c1 + ClCl (chlorine) ⇌ C#Cc1cc(OC)c(Br)cc1Cl + Cl (hydrogen chloride) | chlorination of the aromatic ring | -114.4 |
| C#Cc1ccc(C#C)c(C(F)(F)F)c1 + ClCl (chlorine) ⇌ C#Cc1ccc(C#C)c(C(F)(F)F)c1Cl + Cl (hydrogen chloride) | chlorination of the aromatic ring | -89.2 |
| C#Cc1ccc(C#C)c(C(F)(F)F)c1 + O[N+](=O)[O-] (nitric acid) ⇌ C#Cc1ccc(C#C)c(C(F)(F)F)c1[N+](=O)[O-] + O (water) | nitration of the aromatic ring with nitric acid | -73.4 |
| C#Cc1ccc(C#C)c(C(F)(F)F)c1 + ClCl (chlorine) ⇌ C#Cc1cc(C(F)(F)F)c(C#C)cc1Cl + Cl (hydrogen chloride) | chlorination of the aromatic ring | -114.9 |
| C#Cc1ccc(C#C)c(C(F)(F)F)c1 + C (methane) ⇌ C#C (acetylene) + C#Cc1ccc(C)c(C(F)(F)F)c1 | exchange of groups with methane | 24.9 |